Enthalpies of homolysis (computed, gas phase, 298.15 K, from a machine-learned potential, ±0.02 eV):

Cc1oc(N)cc1N

bond	radicals formed	enthalpy of homolysis (eV)
N-H	Cc1oc([NH])cc1N + [H]	3.257
N-H	Cc1oc(N)cc1[NH] + [H]	3.551
C-H	[CH2]c1oc(N)cc1N + [H]	3.557
C-C	[CH3] + Nc1[c]oc(N)c1	4.508
C-N	Cc1[c]cc(N)o1 + [NH2]	4.611
C-N	Cc1o[c]cc1N + [NH2]	4.790
C-H	Cc1oc(N)[c]c1N + [H]	5.053

N#Cc1ccoc1CO

bond	radicals formed	enthalpy of homolysis (eV)
C-O	[CH2]c1occc1C#N + [OH]	3.303
C-H	N#Cc1ccoc1[CH]O + [H]	3.433
O-H	N#Cc1ccoc1C[O] + [H]	4.626
C-C	N#Cc1[c]occ1 + [CH2]O	4.756
C-H	N#Cc1c[c]oc1CO + [H]	5.236
C-H	N#Cc1[c]coc1CO + [H]	5.274
C-C	[C]#N + OCc1[c]cco1	6.105

Nc1oc(CO)cc1O

bond	radicals formed	enthalpy of homolysis (eV)
O-H	Nc1oc(CO)cc1[O] + [H]	3.144
N-H	[NH]c1oc(CO)cc1O + [H]	3.161
C-O	[CH2]c1cc(O)c(N)o1 + [OH]	3.308
C-H	Nc1oc([CH]O)cc1O + [H]	3.580
O-H	Nc1oc(C[O])cc1O + [H]	4.614
C-C	Nc1o[c]cc1O + [CH2]O	4.631
C-N	[NH2] + OCc1cc(O)[c]o1	4.940
C-O	Nc1[c]cc(CO)o1 + [OH]	5.014
C-H	Nc1oc(CO)[c]c1O + [H]	5.233

C#CCc1ccon1

bond	radicals formed	enthalpy of homolysis (eV)
C-H	C#C[CH]c1ccon1 + [H]	3.560
C-C	C#C[CH2] + [c]1ccon1	4.193
C-C	[C]#C + [CH2]c1ccon1	4.978
C-H	C#CCc1c[c]on1 + [H]	5.143
C-H	C#CCc1[c]con1 + [H]	5.286
C-H	[C]#CCc1ccon1 + [H]	5.796